Geometry (computed, isolated molecules, Å, at the energy minimum)

51
C17H28N3OPS
H -0.838 2.160 1.785
H -0.632 -1.345 3.875
H -1.167 -3.185 -1.504
H -1.544 -0.830 5.291
H 0.430 -4.345 -4.479
C -0.863 1.095 2.043
H 2.177 2.480 1.334
N -1.193 -2.179 -1.502
H 1.835 3.792 0.220
C 2.099 -0.166 -0.087
C 0.608 2.451 -1.601
H -0.348 2.099 -1.979
H 1.395 2.144 -2.297
H -1.263 -1.725 -2.395
C -2.646 1.833 4.142
H 0.411 -2.083 -5.507
C 0.862 -2.238 -4.537
H 0.497 -0.569 1.905
N 0.832 2.029 -0.224
P -0.995 1.064 3.891
H 1.989 -1.197 0.240
C 2.005 2.718 0.288
C -1.993 0.437 1.256
O -0.112 -2.209 0.470
H -0.236 0.115 -1.719
H -3.443 1.307 3.616
H 1.284 0.968 2.199
C -0.509 -1.571 -0.490
H -2.953 0.894 1.499
H 0.564 3.541 -1.600
C -1.743 0.569 -0.243
H -2.620 2.870 3.807
H -2.874 1.832 5.207
H -2.363 -0.992 3.729
C -0.395 -0.057 -0.653
C 1.440 -1.186 -3.839
H 2.865 0.285 0.544
N 1.421 -3.766 -2.772
H 2.440 -2.993 -1.164
H -1.735 1.626 -0.508
C 0.771 0.591 0.124
C 0.873 -3.503 -3.963
H 2.921 2.492 -0.276
H -2.546 0.090 -0.806
C -1.435 -0.692 4.216
C 0.480 0.487 1.640
C 1.991 -2.754 -2.120
S 2.851 -0.140 -1.740
H 1.446 -0.181 -4.241
C 2.020 -1.440 -2.599
H -2.060 -0.621 1.522
SMILES: CN(C)[C@@]1(CSc2cccnc2)C[C@H](P(C)C)CC[C@@H]1C(N)=O

51
C17H28N3OPS
N -0.943 4.194 -1.431
H -0.103 -3.875 0.167
H 2.851 0.414 2.062
H 0.937 2.168 -2.212
H 2.214 0.506 0.432
P 0.700 -0.146 -2.976
H -1.125 0.012 -0.780
H 0.071 -1.046 3.689
C -3.038 3.027 -1.538
C -1.455 0.289 1.738
H -2.361 0.127 1.156
C -1.044 -2.639 2.364
C 0.277 -2.305 -1.263
N -0.115 -3.505 2.850
H -2.226 4.351 -3.029
H 1.218 -2.782 0.594
H 2.323 -0.640 -4.703
H 1.767 -0.598 3.787
C -0.122 -0.015 -0.342
H 0.534 0.659 3.654
H -1.720 -1.990 0.515
H 0.807 -3.533 2.460
H 1.869 1.853 -3.666
H -0.717 -2.360 -1.720
H 1.604 1.608 1.679
C 2.081 -1.090 -3.741
C -2.813 2.452 -0.297
C 0.815 -0.349 3.320
H -3.546 1.795 0.150
H 0.205 3.860 0.247
C -0.290 -0.508 1.108
H -1.678 -0.072 2.738
C -0.747 -2.005 1.014
C -2.078 3.888 -2.063
H 0.940 -2.931 -1.863
H -3.944 2.824 -2.089
C 0.757 -0.858 -1.265
H 1.782 -2.121 -3.923
H 1.797 -0.845 -0.925
N 0.976 -0.434 1.871
C 0.215 -2.831 0.162
C 1.587 1.441 -2.697
C -0.729 3.619 -0.247
H -0.254 -3.842 3.786
O -2.080 -2.410 2.969
H 2.491 1.305 -2.099
S -1.215 2.078 1.952
C -1.621 2.737 0.364
H 2.976 -1.081 -3.114
H 0.223 1.017 -0.324
C 1.946 0.586 1.480
SMILES: CN(C)[C@@]1(CSc2cccnc2)C[C@H](P(C)C)CC[C@H]1C(N)=O

18
C6H10F2
H -0.746 -1.859 -1.847
H 1.860 -0.857 -0.528
H -0.626 1.400 1.345
C 0.019 0.082 -1.104
H 0.378 1.273 2.817
H -2.057 0.882 -1.240
C 0.914 -0.556 -0.076
F -0.662 -0.366 2.304
C 0.045 0.760 1.916
H 0.411 0.982 -1.561
H -1.848 -0.493 -0.061
C -0.809 -0.792 -2.000
C -1.475 0.028 -0.930
F 2.178 -0.230 1.892
H -0.939 -0.486 -3.027
C 1.232 0.379 1.072
H 0.442 -1.453 0.326
H 1.683 1.304 0.700
SMILES: FC[C@@H](F)CC1CC1

29
C9H19N
H -1.070 -1.548 1.244
C -2.026 0.889 0.829
H -0.892 -1.977 -1.759
H -2.892 0.550 0.243
H -2.265 -1.199 -0.979
N -0.788 0.939 0.071
C 0.898 -0.793 1.763
H -1.196 2.897 -0.467
H 0.242 -2.275 0.352
H 2.953 -0.118 1.796
H 3.054 0.453 -0.647
C -0.118 -1.326 0.760
H 1.793 1.351 0.191
H 0.973 0.411 -1.990
H 1.368 -1.195 -1.433
C 1.052 -0.204 -1.093
H 2.660 -1.512 0.768
C 2.096 0.354 -0.133
C -1.288 -1.017 -1.427
H 0.079 2.150 -1.413
H -2.247 1.892 1.192
H 1.013 -1.502 2.585
H -1.425 -0.393 -2.310
C -0.323 -0.374 -0.429
H -1.925 0.241 1.697
H -1.617 1.745 -1.737
C -0.886 1.970 -0.947
C 2.244 -0.550 1.087
H 0.532 0.143 2.186
SMILES: CN(C)C1(C)CCCCC1

30
C11H14N2O3
C 1.047 -1.822 1.247
H -0.869 -2.490 -0.592
O -0.675 -0.840 2.620
H 0.537 -2.752 1.486
C 0.019 -1.734 -2.396
C -0.322 1.677 -0.795
C 2.052 -0.731 -2.244
N -1.032 1.005 0.281
O 1.067 0.437 1.949
H 0.714 1.848 -0.503
H -2.414 0.116 -0.991
C -0.018 -1.987 -1.031
C -0.952 1.765 1.507
H -2.889 0.166 0.713
H 2.967 -0.597 -0.304
H -0.323 1.046 -1.682
C 1.052 -1.581 -0.239
C 0.337 -0.721 1.993
H -0.803 -2.045 -3.029
C 2.110 -0.937 -0.870
H -1.145 2.838 1.376
H -0.776 2.646 -1.048
C -2.407 0.725 -0.088
O 0.992 2.529 2.705
H -1.669 1.372 2.225
N 1.030 -1.115 -3.011
H -2.988 1.637 -0.284
H 2.070 -1.870 1.618
C 0.419 1.652 2.140
H 2.868 -0.234 -2.753
SMILES: CN(C)CC(=O)OC(=O)Cc1ccncc1

48
C14H24N4O4SSi
H 0.820 -0.824 2.926
H 3.222 -2.793 -0.177
H 2.763 1.519 3.237
H 0.377 -3.493 -1.319
O -0.900 0.927 1.568
C 1.043 0.234 2.987
H 0.932 0.233 -3.223
N 2.578 0.936 0.476
C 2.561 0.477 2.968
O 0.681 -1.696 0.876
O -1.744 0.085 -2.032
C 1.145 0.665 0.434
H 3.048 -0.145 3.719
H 0.543 2.649 -0.257
H -7.270 1.585 -0.066
H 3.702 -2.706 -1.870
S -2.029 0.005 -0.630
C 0.531 -2.736 -2.087
C -3.717 0.546 -0.397
H 2.731 1.930 0.614
C -6.238 1.275 -0.154
H 2.452 -0.552 -3.641
C 0.510 0.981 1.793
H 0.280 1.381 -1.471
O -1.961 -1.251 0.069
C -1.093 1.329 0.230
H 0.964 -3.227 -2.961
C -4.665 -0.330 0.117
H -0.439 -2.328 -2.369
H 4.245 0.410 1.609
C -5.274 2.152 -0.647
H 4.042 -1.347 -0.792
H -4.386 -1.325 0.432
H 0.773 2.037 1.958
C 0.276 1.601 -0.410
N -5.944 0.036 0.234
C 3.178 0.189 1.596
H 2.453 0.756 -2.460
C 1.888 -0.103 -2.820
C 3.314 -2.122 -1.032
H 3.068 -0.871 1.369
H -1.765 2.187 0.166
H 0.605 0.639 3.900
H -5.533 3.159 -0.943
N 0.854 -0.656 -0.098
N -4.000 1.789 -0.776
Si 1.661 -1.387 -1.488
H -0.280 -1.820 0.843
SMILES: C[Si](C)(C)N(O)[C@@]12C[C@@H](S(=O)(=O)c3cnccn3)O[C@H]1CCCN2